**Calculated enthalpies of isomers (isolated molecules, 298.15 K, from a machine-learned potential, ±0.3 kcal/mol)**

C9H15OP

isomer	enthalpy above the lowest of these (kcal/mol)
CP(C)/C=C/C=C\C=C/CO	3.4
CP(C)/C=C/C=C/C=C\CO	1.6
CP(C)/C=C/C=C\C=C\CO	1.5
CP(C)/C=C/C=C/C=C/CO	0.0

C5H9NO

isomer	enthalpy above the lowest of these (kcal/mol)
CN(C)CC=C=O	37.4
CC(=O)[C@@H]1C[C@H]1N	22.2
C/C=C/CC(N)=O	1.3
CC(C)CN=C=O	0.6
C=C(C)CC(N)=O	0.0

C8H13N

isomer	enthalpy above the lowest of these (kcal/mol)
NC[C@@H]1C=C(C2CC2)C1	13.1
C=C(C)C1=C[C@@H](CN)C1	0.0

C4H13N2P

isomer	enthalpy above the lowest of these (kcal/mol)
CN(C)C[P@@H]CN	9.3
CN(C)[P@@H]CCN	0.0